Calculated bond lengths and angles (isolated molecules, atoms numbered as in the SMILES, hydrogens last)

COC(=O)[C@@H]1C[C@@H](C(N)=O)[C@H](C(N)=O)C[C@](C=O)(C(=O)OC)C1:

bond: length (Å)
C1-O2: 1.433
O2-C3: 1.340
C3=O4: 1.205
C3-C5: 1.516
C5-C6: 1.533
C6-C7: 1.531
C7-C8: 1.527
C8-N9: 1.352
C8=O10: 1.221
C7-C11: 1.534
C11-C12: 1.526
C12-N13: 1.348
C12=O14: 1.223
C11-C15: 1.544
C15-C16: 1.534
C16-C17: 1.528
C17=O18: 1.208
C16-C19: 1.525
C19=O20: 1.206
C19-O21: 1.336
O21-C22: 1.436
C16-C23: 1.541
C23-C5: 1.537

angle: value (degrees)
C1-O2-C3: 114.3
O2-C3-O4: 123.3
O2-C3-C5: 113.5
O4-C3-C5: 123.2
C3-C5-C6: 114.3
C3-C5-C23: 105.6
C6-C5-C23: 112.1
C5-C6-C7: 114.4
C6-C7-C8: 109.1
C6-C7-C11: 113.2
C8-C7-C11: 109.1
C7-C8-N9: 115.3
C7-C8-O10: 121.7
N9-C8-O10: 123.0

COC(=O)[C@@H]1C[C@H](C(N)=O)[C@@H](C(N)=O)C[C@](C=O)(C(=O)OC)C1:

bond: length (Å)
C1-O2: 1.432
O2-C3: 1.342
C3=O4: 1.204
C3-C5: 1.513
C5-C6: 1.538
C6-C7: 1.534
C7-C8: 1.530
C8-N9: 1.361
C8=O10: 1.218
C7-C11: 1.532
C11-C12: 1.523
C12-N13: 1.352
C12=O14: 1.222
C11-C15: 1.542
C15-C16: 1.532
C16-C17: 1.525
C17=O18: 1.203
C16-C19: 1.521
C19=O20: 1.209
C19-O21: 1.333
O21-C22: 1.436
C16-C23: 1.534
C23-C5: 1.529

angle: value (degrees)
C1-O2-C3: 114.5
O2-C3-O4: 123.5
O2-C3-C5: 111.0
O4-C3-C5: 125.5
C3-C5-C6: 106.8
C3-C5-C23: 109.5
C6-C5-C23: 112.3
C5-C6-C7: 117.6
C6-C7-C8: 106.1
C6-C7-C11: 114.8
C8-C7-C11: 109.3
C7-C8-N9: 115.7
C7-C8-O10: 121.1
N9-C8-O10: 123.1

COC(=O)c1ccc(C2CCC2)o1:

bond: length (Å)
C1-O2: 1.431
O2-C3: 1.345
C3=O4: 1.205
C3-C5: 1.463
C5:C6: 1.361
C6:C7: 1.424
C7:C8: 1.364
C8-C9: 1.475
C9-C10: 1.551
C10-C11: 1.543
C11-C12: 1.543
C8:O13: 1.357
O13:C5: 1.359
C12-C9: 1.551

angle: value (degrees)
C1-O2-C3: 113.9
O2-C3-O4: 124.2
O2-C3-C5: 110.6
O4-C3-C5: 125.2
C3-C5-C6: 132.9
C3-C5-O13: 116.6
C6-C5-O13: 110.5
C5-C6-C7: 105.9
C6-C7-C8: 106.5
C7-C8-C9: 133.4
C7-C8-O13: 110.0
C9-C8-O13: 116.5
C8-C9-C10: 119.2
C8-C9-C12: 119.1